# Calculated reaction energies (gas phase, 298.15 K, ±0.03 eV)

reaction	type	reaction enthalpy (eV)	ΔG (eV)
C#CC1CCC(C#N)C1 + C -> C#CC1CCC(C)C1 + C#N	exchange of groups with methane	0.422	0.400
C#CC1CCC(C#N)C1 + [H][H] -> C=CC1CCC(C#N)C1	hydrogenation of the C#C bond to C=C	-1.757	-1.390
C#CC1CCC(C#N)C1 + O -> C#CC1CCC(C(N)=O)C1	addition of water to the C≡N bond	-0.759	-0.292
C#CC1CCC(C#N)C1 + ClCl -> C#CC1CCC(C#N)C1Cl + Cl	chlorination of a saturated carbon	-1.229	-1.208
C#CC1CCC(C#N)C1 + C -> C#C + CC1CCC(C#N)C1	exchange of groups with methane	0.280	0.276
C#CC1CCC(C#N)C1 + ClCl -> C#CC1CC(Cl)C(C#N)C1 + Cl	chlorination of a saturated carbon	-1.246	-1.215
C#CC1CCC(C)C1 + ClCl -> C#CC1(Cl)CCC(C)C1 + Cl	chlorination of a saturated carbon	-1.299	-1.269
C#CC1CCC(C)C1 + [H][H] -> C=CC1CCC(C)C1	hydrogenation of the C#C bond to C=C	-1.754	-1.378
C#CC1CCC(C)C1 + C -> C#C + CC1CCC(C)C1	exchange of groups with methane	0.297	0.291
C#CC1CCC(C)C1 + ClCl -> C#CC1CCC(CCl)C1 + Cl	chlorination of a saturated carbon	-1.279	-1.240
C#CC1CCC(C2CC2)C1 + C -> C#C + CC1CCC(C2CC2)C1	exchange of groups with methane	0.312	0.325
C#CC1CCC(C2CC2)C1 + [H][H] -> C#CC1CCC(CCC)C1	opening of the three-membered ring with hydrogen	-1.542	-1.195
C#CC1CCC(C2CC2)C1 + [H][H] -> C=CC1CCC(C2CC2)C1	hydrogenation of the C#C bond to C=C	-1.744	-1.360
C#CC1CCC(C2CC2)C1 + ClCl -> C#CC1CCC(C2(Cl)CC2)C1 + Cl	chlorination of a saturated carbon	-1.350	-1.285
C#CC1CCC(C2CC2)C1 + [H][H] -> C#CC1CCC(C(C)C)C1	opening of the three-membered ring with hydrogen	-1.605	-1.234
C#CC1CCC(C2CC2)C1 + ClCl -> C#CC1CCC(C2CC2Cl)C1 + Cl	chlorination of a saturated carbon	-1.222	-1.175
C#CC1CCC(C=O)C1 + O -> C#CC1CCC(C(O)O)C1	hydration of the carbonyl group	-0.340	0.186
C#CC1CCC(C=O)C1 + [H][H] -> C=CC1CCC(C=O)C1	hydrogenation of the C#C bond to C=C	-1.756	-1.382
C#CC1CCC(C=O)C1 + C -> C#C + CC1CCC(C=O)C1	exchange of groups with methane	0.291	0.291
C#CC1CCC(C=O)C1 + ClCl -> C#CC1CCC(C=O)C1Cl + Cl	chlorination of a saturated carbon	-1.280	-1.258
C#CC1CCC(C=O)C1 + ClCl -> C#CC1CC(C=O)CC1Cl + Cl	chlorination of a saturated carbon	-1.336	-1.306
C#CC1CCC(C=O)C1 + OO -> C#CC1CCC(C(=O)O)C1 + O	oxidation of the C(=O)-H group with hydrogen peroxide	-3.833	-3.774
C#CC1CCC(C=O)C1 + [H][H] -> C#CC1CCC(CO)C1	hydrogenation of the C=O bond	-0.733	-0.327
C#CC1CCC(C=O)C1 + CN -> C#CC1CCC(C=NC)C1 + O	imine formation with methylamine	-0.204	-0.139
C#CC1CCC(CN)C1 + [H][H] -> C=CC1CCC(CN)C1	hydrogenation of the C#C bond to C=C	-1.763	-1.390
C#CC1CCC(CN)C1 + C -> C#CC1CCC(C)C1 + CN	exchange of groups with methane	0.194	0.094
C#CC1CCC(CN)C1 + ClCl -> C#CC1CCC(Cl)(CN)C1 + Cl	chlorination of a saturated carbon	-1.513	-1.485
C#CC1CCC(CN)C1 + ClCl -> C#CC1CCC(C(N)Cl)C1 + Cl	chlorination of a saturated carbon	-1.608	-1.571
C#CC1CCC(CN)C1 + C -> C#C + CC1CCC(CN)C1	exchange of groups with methane	0.285	0.272
C#CC1CCC(Cc2ccccc2)C1 + C -> C#C + CC1CCC(Cc2ccccc2)C1	exchange of groups with methane	0.305	0.305
C#CC1CCC(Cc2ccccc2)C1 + C -> C#CC1CCC(C)C1 + Cc1ccccc1	exchange of groups with methane	0.156	0.031
C#CC1CCC(Cc2ccccc2)C1 + O[N+](=O)[O-] -> C#CC1CCC(Cc2cccc([N+](=O)[O-])c2)C1 + O	nitration of the aromatic ring with nitric acid	-1.332	-1.250
C#CC1CCC(Cc2ccccc2)C1 + O[N+](=O)[O-] -> C#CC1CCC(Cc2ccccc2[N+](=O)[O-])C1 + O	nitration of the aromatic ring with nitric acid	-1.220	-1.116
C#CC1CCC(Cc2ccccc2)C1 + ClCl -> C#CC1CCC(Cc2ccc(Cl)cc2)C1 + Cl	chlorination of the aromatic ring	-1.277	-1.250
C#CC1CCC(Cc2ccccc2)C1 + ClCl -> C#CC1CC(Cl)C(Cc2ccccc2)C1 + Cl	chlorination of a saturated carbon	-1.407	-1.347
C#CC1CCC(Cc2ccccc2)C1 + ClCl -> C#CC1CCC(Cc2cccc(Cl)c2)C1 + Cl	chlorination of the aromatic ring	-1.283	-1.219
C#CC1CCC(Cc2ccccc2)C1 + [H][H] -> C=CC1CCC(Cc2ccccc2)C1	hydrogenation of the C#C bond to C=C	-1.746	-1.361
C#CC1CCC(Cl)C1 -> C#CC1C=CCC1 + Cl	loss of hydrogen chloride	0.650	0.185
C#CC1CCC(Cl)C1 + ClCl -> C#CC1CCC(Cl)C1Cl + Cl	chlorination of a saturated carbon	-1.265	-1.239
C#CC1CCC(Cl)C1 + C -> C#C + CC1CCC(Cl)C1	exchange of groups with methane	0.295	0.295
C#CC1CCC(Cl)C1 -> C#CC1CC=CC1 + Cl	loss of hydrogen chloride	0.625	0.161
C#CC1CCC(Cl)C1 + ClCl -> C#CC1CC(Cl)CC1Cl + Cl	chlorination of a saturated carbon	-1.263	-1.230
C#CC1CCC(Cl)C1 + [H][H] -> C=CC1CCC(Cl)C1	hydrogenation of the C#C bond to C=C	-1.750	-1.367
C#CC1CCC(Cl)C1 + O -> C#CC1CCC(O)C1 + Cl	exchange of chlorine for hydroxyl	0.232	0.271
C#CC1CCC(N)C1 + [H][H] -> C=CC1CCC(N)C1	hydrogenation of the C#C bond to C=C	-1.729	-1.344
C#CC1CCC(N)C1 + ClCl -> C#CC1CC(N)C(Cl)C1 + Cl	chlorination of a saturated carbon	-1.354	-1.316
C#CC1CCC(N)C1 + ClCl -> C#CC1CCC(N)(Cl)C1 + Cl	chlorination of a saturated carbon	-1.604	-1.566
C#CC1CCC(N)C1 + C -> C#C + CC1CCC(N)C1	exchange of groups with methane	0.328	0.329
C#CC1CCC(S(C)(=O)=O)C1 + [H][H] -> C=CC1CCC(S(C)(=O)=O)C1	hydrogenation of the C#C bond to C=C	-1.761	-1.381
C#CC1CCC(S(C)(=O)=O)C1 + C -> C#C + CC1CCC(S(C)(=O)=O)C1	exchange of groups with methane	0.280	0.277
C#CC1CCC(S(C)(=O)=O)C1 + ClCl -> C#CC1CC(Cl)C(S(C)(=O)=O)C1 + Cl	chlorination of a saturated carbon	-1.282	-1.262
C#CC1CCC(S(C)(=O)=O)C1 + ClCl -> C#CC1CCC(S(C)(=O)=O)C1Cl + Cl	chlorination of a saturated carbon	-1.266	-1.238
C#CC1CCC(c2ccc(C#N)cc2)C1 + [H][H] -> C=CC1CCC(c2ccc(C#N)cc2)C1	hydrogenation of the C#C bond to C=C	-1.731	-1.361
C#CC1CCC(c2ccc(C#N)cc2)C1 + ClCl -> C#CC1CCC(c2ccc(C#N)cc2Cl)C1 + Cl	chlorination of the aromatic ring	-1.192	-1.190
C#CC1CCC(c2ccc(C#N)cc2)C1 + C -> C#C + CC1CCC(c2ccc(C#N)cc2)C1	exchange of groups with methane	0.310	0.287
C#CC1CCC(c2ccc(C#N)cc2)C1 + C -> C#CC1CCC(c2ccc(C)cc2)C1 + C#N	exchange of groups with methane	0.427	0.377
C#CC1CCC(c2ccc(C#N)cc2)C1 + ClCl -> C#CC1CCC(c2ccc(C#N)cc2)C1Cl + Cl	chlorination of a saturated carbon	-1.300	-1.271
C#CC1CCC(c2ccc(C#N)cc2)C1 + O[N+](=O)[O-] -> C#CC1CCC(c2ccc(C#N)c([N+](=O)[O-])c2)C1 + O	nitration of the aromatic ring with nitric acid	-1.063	-0.986
C#CC1CCC(c2ccc(C#N)cc2)C1 + ClCl -> C#CC1CC(c2ccc(C#N)cc2)CC1Cl + Cl	chlorination of a saturated carbon	-1.352	-1.320
C#CC1CCC(c2ccc(C#N)cc2)C1 + ClCl -> C#CC1CCC(c2ccc(C#N)c(Cl)c2)C1 + Cl	chlorination of the aromatic ring	-1.200	-1.167
C#CCC1CCC(C#CC)C1 + ClCl -> C#CC(Cl)C1CCC(C#CC)C1 + Cl	chlorination of a saturated carbon	-1.189	-1.159
C#CCC1CCC(C#CC)C1 + C -> C#C + CC#CC1CCC(CC)C1	exchange of groups with methane	0.360	0.340
C#CCC1CCC(C#CC)C1 + [H][H] -> C=CCC1CCC(C#CC)C1	hydrogenation of the C#C bond to C=C	-1.700	-1.338
C#CCC1CCC(C#CC)C1 + [H][H] -> C#CCC1CCC(C=CC)C1	hydrogenation of the C#C bond to C=C	-1.676	-1.275
C#CCC1CCC(C#CC)C1 + ClCl -> C#CCC1CC(C#CC)CC1Cl + Cl	chlorination of a saturated carbon	-1.371	-1.344
C#CCC1CCC(C2CC2)C1 + ClCl -> C#CCC1CCC(Cl)(C2CC2)C1 + Cl	chlorination of a saturated carbon	-1.473	-1.421
C#CCC1CCC(C2CC2)C1 + ClCl -> C#CCC1CC(Cl)C(C2CC2)C1 + Cl	chlorination of a saturated carbon	-1.399	-1.360
C#CCC1CCC(C2CC2)C1 + C -> C#CC + CC1CCC(C2CC2)C1	exchange of groups with methane	0.124	0.058
C#CCC1CCC(C2CC2)C1 + [H][H] -> C#CCC1CCC(CCC)C1	opening of the three-membered ring with hydrogen	-1.550	-1.222
C#CCC1CCC(C2CC2)C1 + [H][H] -> C=CCC1CCC(C2CC2)C1	hydrogenation of the C#C bond to C=C	-1.696	-1.323
C#CCC1CCC(C2CC2)C1 + C -> C#C + CCC1CCC(C2CC2)C1	exchange of groups with methane	0.342	0.325
C#CCC1CCC(C2CC2)C1 + [H][H] -> C#CCC1CCC(C(C)C)C1	opening of the three-membered ring with hydrogen	-1.622	-1.259